## Acidities (computed, isolated molecules, 298.15 K, ±2 kJ/mol)

### OCC1CC2CCCC12

ion formed: atom; deprotonation enthalpy (kJ/mol)
[O-]CC1CC2CCCC12: O; 1564

### OCC1CCCCCC1

[O-]CC1CCCCCC1: O; 1564

### OCC1CCCN1

[O-]CC1CCCN1: O; 1554
OCC1CCC[N-]1: N; 1587

### OCC1CCCNC1

[O-]CC1CCCNC1: O; 1562
OCC1CCC[N-]C1: N; 1571

### OCC1CCCNCC1

[O-]CC1CCCNCC1: O; 1562
OCC1CCC[N-]CC1: N; 1619

### OCC1CCCOC1

[O-]CC1CCCOC1: O; 1554

### OCC1CCCS1

[O-]CC1CCCS1: O; 1552

### OCC1CNC(NO)C1

[O-]CC1CNC(NO)C1: O; 1510
[O-]NC1CC(CO)CN1: O; 1514
OCC1C[N-]C(NO)C1: N; 1564
OCC1CNC([N-]O)C1: N; 1576

### OCC1COCC1Cl

[O-]CC1COCC1Cl: O; 1518

### OCC=Cc1nnns1

[O-]CC=Cc1nnns1: O; 1453